Reaction energies, computed (isolated molecules, 298.15 K, ±0.6 kcal/mol):

reaction	ΔH (kcal/mol)	ΔG (kcal/mol)	log10 K
CC(=O)OCC=CN + hydrogen chloride (Cl) = CC(=O)OCC(Cl)CN	-8.8	1.9	-1.4
CC(=O)OCC=CN + methane (C) = ethane (CC) + NC=CCOC=O	9.9	9.8	-7.2
CC(=O)OCC=CN + 1,3-butadiene (C=CC=C) = CC(=O)OCC1CC=CCC1N	-34.7	-19.9	14.6
O=C(O)CCC(F)Cl = CCC(F)Cl + carbon dioxide (O=C=O)	-6.5	-17.3	12.7
O=C(O)CCC(F)Cl + water (O) = O=C(O)CCC(O)F + hydrogen chloride (Cl)	-4.2	-3.1	2.3
O=C(O)CCC(F)Cl = O=C(O)CC=CF + hydrogen chloride (Cl)	17.6	6.3	-4.6
O=C(O)CCC(F)Cl + methylamine (CN) = CNC(=O)CCC(F)Cl + water (O)	-6.8	-6.3	4.6